Geometry, calculated (gas phase, Å, at the energy minimum)

19
C7H9ClOS
H 1.2305 2.9974 0.7012
H -1.7457 -1.7415 0.5328
C -0.2345 0.2184 -0.3752
C -0.9921 1.4447 -2.3766
C -0.6653 -1.9075 0.5560
H 0.2893 3.1146 -1.9284
H 0.8188 -2.8452 1.7863
H -0.5583 -2.1865 2.6789
H -0.3715 -2.4105 -0.3687
C -0.0759 2.1377 -1.6488
H -1.4853 1.7340 -3.2878
H 1.3459 1.3709 1.4056
H -0.7403 -3.6789 1.7487
S -1.3467 -0.0838 -1.6684
Cl 3.0530 1.7999 -0.1525
C -0.2594 -2.7027 1.7692
C 1.3695 1.9431 0.4848
C 0.3692 1.4419 -0.4867
O -0.0013 -0.6460 0.6296
SMILES: CCOc1sccc1CCl

42
C15H18ClFN5OP
Cl -2.3099 2.5651 -0.8448
N -1.0104 1.7987 2.0960
H 3.0966 -1.4197 2.5883
C 0.4795 3.2506 1.3555
H -0.5353 -2.7171 -1.1221
H 0.7074 -1.5027 -4.6444
H -2.8265 0.1048 0.7570
O -0.3329 4.8411 3.7298
N -1.1870 0.6593 -3.9527
N -1.6228 1.5702 -3.0762
C -0.4375 -2.8041 -3.3255
H -0.9493 -1.7383 -5.1974
H -2.1382 -1.5052 0.4628
C -0.7370 -0.4748 -3.4606
C -1.5002 1.3503 -1.7836
C 1.1070 -0.5393 2.5278
C -0.4237 1.4153 0.9869
H 2.0338 -0.2861 -1.1290
H 0.1810 -0.5923 3.1018
H 0.2051 -3.6450 -3.5747
H -1.4679 -3.1604 -3.3046
C -0.5733 -0.7608 -2.0912
C -0.3251 -1.6391 -4.3137
C -0.6983 0.0997 0.3412
H 2.3750 -1.1588 4.1700
H 0.9938 -2.2087 -1.8000
F 1.1907 4.3353 1.3303
H 1.4478 0.4981 2.5542
C -0.8782 0.2286 -1.1690
H -1.8649 -0.6829 2.0067
P 0.7481 -1.0650 0.7967
H 1.8201 -2.4922 3.1558
C 2.1606 -1.4578 3.1451
C 2.1861 -0.2950 -0.0508
C -1.9651 -0.5385 0.9326
C -0.0868 -2.1889 -1.9585
N 0.5284 2.2915 0.4959
H 2.3703 0.7254 0.2780
H -1.5899 3.2561 4.0223
H 3.0600 -0.9120 0.1592
C -0.8088 3.7784 3.4606
N -0.4223 3.0160 2.3445
SMILES: CC[P@](C)[C@@](C)(c1nc(F)n(C=O)n1)c1c(Cl)nnc2c1CCC2

42
C17H20ClO3P
C 2.1212 1.8085 1.8158
H -3.5361 -0.9725 4.8507
H -2.8172 0.5447 4.3084
C 2.9366 1.7044 -4.3325
C 0.2637 -1.4177 0.8917
C 2.7306 1.9681 -1.8394
C 1.3819 0.6106 1.8986
C 2.2715 1.5157 -0.5773
C 1.2672 -0.4058 -1.6791
H 3.9661 3.1665 -5.0854
H 0.7180 -2.1846 0.2625
O -0.9992 -2.9603 -1.6442
C 1.0658 -0.1486 0.7945
H 3.5437 0.9096 -4.7779
H -1.5727 -1.4126 3.3694
O 3.6855 2.8996 -4.2097
H 3.2987 2.8858 -1.8959
C -3.3447 -0.3495 3.9781
H 2.3299 2.3583 2.7213
H 0.2718 -1.7905 1.9141
H -1.1957 -0.8338 -0.5828
H 1.5156 -0.5111 -3.7831
C 2.5538 2.2515 0.5980
C 1.7255 0.0568 -2.8847
C -3.7563 -0.1627 0.5832
O -1.8380 -2.5295 0.4127
C -1.6557 -3.2651 -0.6847
P -2.1564 -0.0465 1.4791
H 0.6994 -1.3247 -1.6564
H -4.0910 -1.1940 0.4709
H -3.0463 -2.0141 2.6152
C 2.4668 1.2571 -2.9793
C 1.5264 0.3123 -0.4805
C -2.5276 -1.1102 2.9372
H 2.0659 1.8577 -4.9786
H -2.2050 -4.2059 -0.5864
H -4.5114 0.3992 1.1311
H -3.6536 0.2949 -0.4003
H -4.3098 -0.0387 3.5776
Cl 0.8766 0.1373 3.4931
C -1.1850 -1.2302 0.4342
H 3.1196 3.1701 0.5208
SMILES: CC[P@](C)[C@@H](Cc1c(Cl)ccc2cc(CO)ccc12)OC=O

46
C16H22BrN2O3PS
O 4.9638 1.8495 0.2902
N -0.6639 -1.5919 -3.1408
H 3.8863 0.6450 -1.9718
C -0.5948 0.5916 -2.7334
C 1.3753 0.3594 0.4729
C -3.5364 -1.0863 1.1105
H 0.7877 -1.6233 2.2186
H -0.5687 1.5369 -2.2218
H -2.6189 0.3805 3.6283
C 4.1457 -0.0957 -1.2208
H -0.8556 -2.5691 -3.0201
C -0.7329 -0.6454 -2.1500
O 1.6030 -0.9925 0.4106
C -0.4935 -0.9615 -4.3486
H 3.4386 -0.9196 -1.2081
H -4.4907 -1.1487 3.0650
C -4.4055 -1.7607 2.1672
C -0.1023 2.2495 0.4734
P -1.8110 -0.8198 1.6932
H -0.3047 1.1349 -4.8997
H -3.9675 -0.1278 0.8080
H -1.1079 2.6463 0.4077
H -1.0964 1.0638 3.0661
C 1.7445 -1.6261 1.6989
H -5.4124 -1.9320 1.7891
H -3.9860 -2.7226 2.4592
H -2.6079 1.4538 2.2178
N -0.9617 -1.0710 -0.8340
H -0.2145 -1.6821 -0.5264
H 3.1265 3.2675 0.6093
C 0.0722 0.8661 0.3913
C -2.0575 0.6690 2.7404
H -1.9312 0.6454 -0.2347
S 4.1386 0.6795 0.3632
C 0.9693 3.1212 0.5997
H 2.0502 -2.6468 1.4910
C 2.4610 1.2451 0.5169
C -0.4467 0.3855 -4.1421
Br -0.3493 -1.9575 -5.9145
C 2.2635 2.6190 0.5863
O 4.4195 -0.3162 1.3556
C -1.1408 -0.0083 0.1473
H 5.1627 -0.4534 -1.3675
H 0.8011 4.1865 0.6596
H 2.5152 -1.1280 2.2788
H -3.4659 -1.7097 0.2180
SMILES: CC[P@](C)[C@H](Nc1ccc(Br)[nH]1)c1cccc(S(C)(=O)=O)c1OC